**Proton affinities, computed (isolated molecules, 298.15 K, from a machine-learned potential, ±0.02 eV)**

**Nc1nc(=O)[nH]cc1Cc1ccccc1**

ion formed: atom | proton affinity (eV)
Nc1[nH+]c(=O)[nH]cc1Cc1ccccc1: N | 10.093
[NH3+]c1nc(=O)[nH]cc1Cc1ccccc1: N | 8.875

**Nc1nc(=O)[nH]cc1F**

Nc1[nH+]c(=O)[nH]cc1F: N | 9.597
[NH3+]c1nc(=O)[nH]cc1F: N | 8.253

**Nc1nc(=O)[nH]cc1O**

Nc1[nH+]c(=O)[nH]cc1O: N | 9.866
[NH3+]c1nc(=O)[nH]cc1O: N | 8.539
Nc1nc(=O)[nH]cc1[OH2+]: O | 7.157

**Nc1nc(=O)[nH]cc1OC(F)(F)F**

Nc1[nH+]c(=O)[nH]cc1OC(F)(F)F: N | 9.585
[NH3+]c1nc(=O)[nH]cc1OC(F)(F)F: N | 8.329
Nc1nc(=O)[nH]cc1[OH+]C(F)(F)F: O | 6.590

**Nc1nc(=O)[nH]cc1[N+](=O)[O-]**

Nc1[nH+]c(=O)[nH]cc1[N+](=O)[O-]: N | 9.337
[NH3+]c1nc(=O)[nH]cc1[N+](=O)[O-]: N | 8.215

**C#CCNC(=O)NC#CC**

C#CCNC(=[OH+])NC#CC: O | 9.310

**C#CCNC(=O)NCC(C)=O**

C#CCNC(=[OH+])NCC(C)=O: O | 9.648

**C#CCNC(=O)NCF**

C#CCNC(=[OH+])NCF: O | 9.223

**C#CCNC(=O)NCOC**

C#CCNC(=[OH+])NCOC: O | 9.574

**C#CCNC(=O)NOC(C)=O**

C#CCNC(=[OH+])NOC(C)=O: O | 9.204

**C#CCNC(=O)NS(C)(=O)=O**

C#CCNC(=[OH+])NS(C)(=O)=O: O | 9.059

**C#CCNC(=O)Nc1ccco1**

C#CCNC(=[OH+])Nc1ccco1: O | 9.403